**Calculated bond dissociation enthalpies of CCOC1(C=NO)CCC(CNc2ccnc(C(C)=O)n2)C1 (gas phase, 298.15 K, ±0.7 kcal/mol)**

bond: radicals formed | bond dissociation enthalpy (kcal/mol)
- C-C: methyl radical, [CH3] + [CH2]OC1(C=NO)CCC(CNc2ccnc(C(C)=O)n2)C1 | 88.3
- C-O: ethyl radical, [CH2]C + CC(=O)c1nccc(NCC2CCC([O])(C=NO)C2)n1 | 86.6
- C-O: CC[O] + CC(=O)c1nccc(NCC2CC[C](C=NO)C2)n1 | 72.1
- C-C: CCO[C]1CCC(CNc2ccnc(C(C)=O)n2)C1 + [CH]=NO | 92.0
- N-O: CCOC1(C=[N])CCC(CNc2ccnc(C(C)=O)n2)C1 + hydroxyl radical, [OH] | 62.9
- C-C: CCOC1(C=NO)C[CH]CC1 + [CH2]Nc1ccnc(C(C)=O)n1 | 80.4
- C-N: [CH2]C1CCC(C=NO)(OCC)C1 + CC(=O)c1nccc([NH])n1 | 87.2
- C-N: CCOC1(C=NO)CCC(C[NH])C1 + CC(=O)c1n[c]ccn1 | 106.5
- C-C: CCOC1(C=NO)CCC(CNc2ccn[c]n2)C1 + acetyl radical, C[C]=O | 92.3
- C-C: CCOC1(C=NO)CCC(CNc2ccnc([C]=O)n2)C1 + methyl radical, [CH3] | 87.6
- C-H: [CH2]COC1(C=NO)CCC(CNc2ccnc(C(C)=O)n2)C1 + hydrogen atom, [H] | 103.8
- C-H: C[CH]OC1(C=NO)CCC(CNc2ccnc(C(C)=O)n2)C1 + hydrogen atom, [H] | 95.8
- C-H: CCOC1([C]=NO)CCC(CNc2ccnc(C(C)=O)n2)C1 + hydrogen atom, [H] | 106.0
- O-H: CCOC1(C=N[O])CCC(CNc2ccnc(C(C)=O)n2)C1 + hydrogen atom, [H] | 86.3
- C-H: CCOC1(C=NO)[CH]CC(CNc2ccnc(C(C)=O)n2)C1 + hydrogen atom, [H] | 99.3
- C-H: CCOC1(C=NO)C[CH]C(CNc2ccnc(C(C)=O)n2)C1 + hydrogen atom, [H] | 98.4
- C-H: CCOC1(C=NO)CC[C](CNc2ccnc(C(C)=O)n2)C1 + hydrogen atom, [H] | 97.8
- C-H: CCOC1(C=NO)CCC([CH]Nc2ccnc(C(C)=O)n2)C1 + hydrogen atom, [H] | 92.8
- N-H: CCOC1(C=NO)CCC(C[N]c2ccnc(C(C)=O)n2)C1 + hydrogen atom, [H] | 98.7
- C-H: CCOC1(C=NO)CCC(CNc2[c]cnc(C(C)=O)n2)C1 + hydrogen atom, [H] | 114.9
- C-H: CCOC1(C=NO)CCC(CNc2c[c]nc(C(C)=O)n2)C1 + hydrogen atom, [H] | 108.2
- C-H: [CH2]C(=O)c1nccc(NCC2CCC(C=NO)(OCC)C2)n1 + hydrogen atom, [H] | 97.1
- C-H: CCOC1(C=NO)[CH]C(CNc2ccnc(C(C)=O)n2)CC1 + hydrogen atom, [H] | 96.9